**Computed conformers (isolated molecules, atoms numbered as in the SMILES, hydrogens last, from a machine-learned potential, ±0.4 kJ/mol)**

**COC[C@H](c1ccccc1)[Si](C)(C)C**

conformer: shape | energy above the lowest (kJ/mol)
1: C1-O2-C3-C4 179°; O2-C3-C4-C5 81°; C3-C4-C5-C6 -43°; C3-C4-Si11-C12 -161° | 0.00
2: C1-O2-C3-C4 -179°; O2-C3-C4-C5 179°; C3-C4-C5-C6 129°; C3-C4-Si11-C12 40° | 3.58
3: C1-O2-C3-C4 -61°; O2-C3-C4-C5 -48°; C3-C4-C5-C6 140°; C3-C4-Si11-C12 -59° | 7.45

**Fc1ncnn1/C=C/c1ccccc1**

1: N5-N6-C7-C8 0°; C7-C8-C9-C10 -1° | 0.00
2: N5-N6-C7-C8 -179°; C7-C8-C9-C10 0° | 5.34

**Fc1ncnn1/C=C\c1ccccc1**

1: N5-N6-C7-C8 29°; C7-C8-C9-C10 -145° | 0.00
2: N5-N6-C7-C8 -179°; C7-C8-C9-C10 -91° | 11.84

**Cc1ccc(CC(=S)CC#N)cc1**

1: C4-C5-C6-C7 -71°; C5-C6-C7-S8 118°; C6-C7-C9-C10 -47° | 0.00
2: C4-C5-C6-C7 -73°; C5-C6-C7-S8 117°; C6-C7-C9-C10 -48° | 0.03
3: C4-C5-C6-C7 -72°; C5-C6-C7-S8 119°; C6-C7-C9-C10 -49° | 0.06
4: C4-C5-C6-C7 104°; C5-C6-C7-S8 125°; C6-C7-C9-C10 87° | 10.34

**COC(COc1ccccc1)(OC)B(O)O**

1: C1-O2-C3-C4 51°; O2-C3-C4-O5 57°; C3-C4-O5-C6 -180°; C4-O5-C6-C7 -1°; O2-C3-O12-C13 -68°; hydrogen bond O15-H···O2 2.11 Å | 0.00
2: C1-O2-C3-C4 59°; O2-C3-C4-O5 171°; C3-C4-O5-C6 179°; C4-O5-C6-C7 -179°; O2-C3-O12-C13 -68°; hydrogen bond O15-H···O2 2.10 Å | 6.16
3: C1-O2-C3-C4 50°; O2-C3-C4-O5 58°; C3-C4-O5-C6 -179°; C4-O5-C6-C7 -2°; O2-C3-O12-C13 -58°; hydrogen bond O15-H···O2 2.18 Å | 6.83

**NCc1nccc([N+](=O)[O-])n1**

1: H12-N1-C2-C3 61°; N1-C2-C3-N4 -172°; C6-C7-N8-O9 2° | 0.00
2: H12-N1-C2-C3 51°; N1-C2-C3-N4 -33°; C6-C7-N8-O9 0° | 1.64
3: H12-N1-C2-C3 51°; N1-C2-C3-N4 -31°; C6-C7-N8-O9 1° | 3.67